**Conformers, calculated (isolated molecules, atoms numbered as in the SMILES, hydrogens last, ±0.004 eV)**

**OB(O)[C@H]1C[C@H](SC[C@@H](Sc2ncc[nH]2)C(F)(F)F)CCN1**

| conformer | shape | ΔE (eV) |
| --- | --- | --- |
| 1 | H23-O1-B2-O3 179°; O1-B2-O3-H24 -2°; O1-B2-C4-C5 -148°; C5-C6-S7-C8 165°; C6-S7-C8-C9 -77°; B2 on C4 equatorial; S7 on C6 axial; hydrogen bond O1-H···N22 2.21 Å | 0.000 |
| 2 | H23-O1-B2-O3 -1°; O1-B2-O3-H24 -179°; O1-B2-C4-C5 34°; C5-C6-S7-C8 63°; C6-S7-C8-C9 43°; hydrogen bond O3-H···N22 2.16 Å | 0.064 |
| 3 | H23-O1-B2-O3 -2°; O1-B2-O3-H24 178°; O1-B2-C4-C5 34°; C5-C6-S7-C8 -64°; C6-S7-C8-C9 116°; B2 on C4 equatorial; S7 on C6 axial; hydrogen bond O3-H···N22 2.22 Å | 0.199 |
| 4 | H23-O1-B2-O3 176°; O1-B2-O3-H24 -176°; O1-B2-C4-C5 -141°; C5-C6-S7-C8 72°; C6-S7-C8-C9 -131°; B2 on C4 equatorial; S7 on C6 axial; hydrogen bond O1-H···N22 2.20 Å | 0.289 |
| 5 | H23-O1-B2-O3 1°; O1-B2-O3-H24 -3°; O1-B2-C4-C5 2°; C5-C6-S7-C8 -178°; C6-S7-C8-C9 -72° | 0.527 |

**OB(O)[C@H]1C[C@@H](SC[C@H](Sc2ncc[nH]2)C(F)(F)F)CCN1**

| conformer | shape | ΔE (eV) |
| --- | --- | --- |
| 1 | H23-O1-B2-O3 173°; O1-B2-O3-H24 -2°; O1-B2-C4-C5 -10°; C5-C6-S7-C8 81°; C6-S7-C8-C9 -65°; B2 on C4 equatorial; S7 on C6 equatorial; hydrogen bond O1-H···N12 1.91 Å | 0.000 |
| 2 | H23-O1-B2-O3 -1°; O1-B2-O3-H24 -1°; O1-B2-C4-C5 32°; C5-C6-S7-C8 -56°; C6-S7-C8-C9 -56°; B2 on C4 equatorial; S7 on C6 equatorial | 0.322 |
| 3 | H23-O1-B2-O3 -1°; O1-B2-O3-H24 178°; O1-B2-C4-C5 -159°; C5-C6-S7-C8 -168°; C6-S7-C8-C9 95°; B2 on C4 equatorial; S7 on C6 equatorial | 0.366 |
| 4 | H23-O1-B2-O3 -1°; O1-B2-O3-H24 -1°; O1-B2-C4-C5 29°; C5-C6-S7-C8 59°; C6-S7-C8-C9 139°; B2 on C4 equatorial; S7 on C6 equatorial | 0.385 |

**OB(O)[C@H]1C[C@@H](SC[C@@H](Sc2ncc[nH]2)C(F)(F)F)CCN1**

| conformer | shape | ΔE (eV) |
| --- | --- | --- |
| 1 | H23-O1-B2-O3 -178°; O1-B2-O3-H24 1°; O1-B2-C4-C5 -98°; C5-C6-S7-C8 -171°; C6-S7-C8-C9 174°; B2 on C4 equatorial; S7 on C6 equatorial; hydrogen bond O1-H···N22 2.25 Å | 0.000 |
| 2 | H23-O1-B2-O3 -1°; O1-B2-O3-H24 0°; O1-B2-C4-C5 -145°; C5-C6-S7-C8 -178°; C6-S7-C8-C9 58°; B2 on C4 equatorial; S7 on C6 equatorial | 0.045 |
| 3 | H23-O1-B2-O3 178°; O1-B2-O3-H24 180°; O1-B2-C4-C5 30°; C5-C6-S7-C8 -130°; C6-S7-C8-C9 -72°; B2 on C4 equatorial; S7 on C6 equatorial; hydrogen bond O3-H···N22 2.22 Å | 0.070 |
| 4 | H23-O1-B2-O3 178°; O1-B2-O3-H24 -1°; O1-B2-C4-C5 19°; C5-C6-S7-C8 -163°; C6-S7-C8-C9 -169°; B2 on C4 equatorial; S7 on C6 equatorial | 0.102 |
| 5 | H23-O1-B2-O3 1°; O1-B2-O3-H24 2°; O1-B2-C4-C5 83°; C5-C6-S7-C8 -165°; C6-S7-C8-C9 -169°; B2 on C4 equatorial; S7 on C6 equatorial | 0.241 |

**OB(O)[C@H]1C[C@]2(C(F)(F)F)CNC[C@H]2[C@@H]2[C@@H](C[C@H]2C(F)F)S1**

| conformer | shape | ΔE (eV) |
| --- | --- | --- |
| 1 | H23-O1-B2-O3 176°; O1-B2-O3-H24 -1°; O1-B2-C4-C5 -81°; C5-C6-C7-F8 50°; C17-C18-C19-F20 -65° | 0.000 |
| 2 | H23-O1-B2-O3 3°; O1-B2-O3-H24 -4°; O1-B2-C4-C5 -45°; C5-C6-C7-F8 169°; C17-C18-C19-F20 -61° | 0.069 |
| 3 | H23-O1-B2-O3 3°; O1-B2-O3-H24 -4°; O1-B2-C4-C5 -45°; C5-C6-C7-F8 51°; C17-C18-C19-F20 178° | 0.108 |
| 4 | H23-O1-B2-O3 3°; O1-B2-O3-H24 -4°; O1-B2-C4-C5 -45°; C5-C6-C7-F8 164°; C17-C18-C19-F20 56° | 0.145 |

**OB(O)[C@H]1C[C@H]2[C@](F)(CCNCC[C@]2(O)[C@H](O)c2nnon2)CS1**

| conformer | shape | ΔE (eV) |
| --- | --- | --- |
| 1 | H25-O1-B2-O3 3°; O1-B2-O3-H26 176°; O1-B2-C4-C5 38°; C13-C14-O15-H40 118°; C13-C14-C16-O17 67°; hydrogen bond O17-H···O15 2.04 Å | 0.000 |
| 2 | H25-O1-B2-O3 3°; O1-B2-O3-H26 -172°; O1-B2-C4-C5 49°; C13-C14-O15-H40 174°; C13-C14-C16-O17 66°; hydrogen bond O17-H···O15 2.07 Å | 0.081 |
| 3 | H25-O1-B2-O3 -178°; O1-B2-O3-H26 177°; O1-B2-C4-C5 -166°; C13-C14-O15-H40 -158°; C13-C14-C16-O17 -72°; B2 on C4 equatorial; C14 on C6 axial; F8 on C7 axial; C9 on C7 equatorial; hydrogen bond O15-H···N19 2.06 Å | 0.204 |
| 4 | H25-O1-B2-O3 -179°; O1-B2-O3-H26 -176°; O1-B2-C4-C5 -109°; C13-C14-O15-H40 -66°; C13-C14-C16-O17 63°; hydrogen bond O15-H···O17 2.12 Å | 0.233 |
| 5 | H25-O1-B2-O3 3°; O1-B2-O3-H26 -172°; O1-B2-C4-C5 33°; C13-C14-O15-H40 -75°; C13-C14-C16-O17 169°; hydrogen bond O15-H···N22 2.21 Å | 0.405 |

**OB(O)[C@H]1C[C@H]2[C@](F)(CCNCC[C@@]2(O)[C@H](O)c2nnon2)CS1**

| conformer | shape | ΔE (eV) |
| --- | --- | --- |
| 1 | H25-O1-B2-O3 -177°; O1-B2-O3-H26 0°; O1-B2-C4-C5 -111°; C13-C14-O15-H40 -177°; C13-C14-C16-O17 -51°; hydrogen bond O15-H···N22 2.17 Å | 0.000 |
| 2 | H25-O1-B2-O3 -177°; O1-B2-O3-H26 2°; O1-B2-C4-C5 -177°; C13-C14-O15-H40 -165°; C13-C14-C16-O17 -59°; hydrogen bond O15-H···N22 2.29 Å; hydrogen bond O17-H···O15 2.18 Å | 0.101 |
| 3 | H25-O1-B2-O3 179°; O1-B2-O3-H26 1°; O1-B2-C4-C5 -140°; C13-C14-O15-H40 59°; C13-C14-C16-O17 -50°; B2 on C4 axial; C14 on C6 equatorial; F8 on C7 equatorial; C9 on C7 axial | 0.110 |
| 4 | H25-O1-B2-O3 -3°; O1-B2-O3-H26 2°; O1-B2-C4-C5 171°; C13-C14-O15-H40 -162°; C13-C14-C16-O17 54°; hydrogen bond O17-H···O3 1.87 Å | 0.134 |
| 5 | H25-O1-B2-O3 3°; O1-B2-O3-H26 -4°; O1-B2-C4-C5 -3°; C13-C14-O15-H40 40°; C13-C14-C16-O17 46°; hydrogen bond O17-H···O1 1.92 Å | 0.306 |